Vibrations of COC/C(=C\c1ccc(OC)cc1)C1CC1, C14H18O2, calculated (gas phase, harmonic):

Harmonic vibrations (cm^-1): 39, 44, 53, 63, 83, 108, 121, 160, 162, 211, 238, 259, 276, 284, 325, 365, 385, 419, 436, 500, 508, 540, 581, 629, 652, 732, 766, 789, 818, 832, 833, 844, 864, 904, 940, 953, 970, 986, 993, 1031, 1037, 1052, 1080, 1084, 1097, 1129, 1131, 1148, 1182, 1183, 1195, 1202, 1202, 1213, 1225, 1230, 1246, 1285, 1291, 1332, 1341, 1361, 1412, 1436, 1451, 1472, 1478, 1480, 1498, 1506, 1513, 1515, 1518, 1526, 1553, 1620, 1661, 1701, 2980, 2990, 3020, 3028, 3044, 3088, 3134, 3138, 3144, 3148, 3153, 3157, 3176, 3188, 3206, 3218, 3234, 3247
Zero-point energy: 7.909 eV
Entropy at 298.15 K (vibrations below 60 cm^-1 counted as 60): 537.8 J/(mol K)
Rotational constants (GHz): 0.987, 0.259, 0.214